Geometry, computed (gas phase, Å, at the energy minimum):

57
C19H34O4
C 3.6392 -0.2955 2.2196
H 3.1839 1.8155 2.2589
H 4.5359 -0.9176 2.1558
C 4.0332 1.1644 2.0569
H -0.1646 2.3570 -2.3951
H -1.5395 1.9458 -0.7096
H -0.9634 -0.7756 -4.3725
H -3.0663 1.8436 1.4830
C 1.5834 0.2049 -2.2830
H -1.3346 1.6225 -3.4894
O 0.4520 -0.5816 0.3103
H -0.0613 2.0415 1.9487
H -2.8165 -2.3901 1.1368
C -3.2440 -0.5000 2.7236
H 0.5153 -1.6259 -3.9045
C -0.8645 -0.4089 -1.6740
O 4.4419 1.4860 0.7348
H 4.8160 1.4206 2.7760
H 0.0961 -2.3130 -1.3351
H 0.3199 1.9161 -4.0179
H -1.8646 -0.0876 -1.9951
H 3.0627 -0.7798 0.1968
H -1.0534 -2.3761 1.0914
H 1.7623 0.8842 -1.4517
C 1.3683 0.0711 1.1612
H 0.1928 1.9981 -0.4924
C -1.9516 -2.0182 0.5842
H -2.8542 -0.1473 0.0770
C -0.2909 1.6072 -3.1682
C -0.8695 -1.9465 -1.6884
H 5.2126 0.9563 0.5219
H 2.3334 -1.8079 1.4191
C 2.6208 -0.7801 1.1929
C -0.7332 0.0668 -0.1877
C 0.1223 0.1913 -2.7367
H -1.0749 3.2640 1.2231
H 3.2456 -0.4259 3.2318
C 0.0637 -0.6434 -4.0267
O -2.9522 -1.0144 3.9378
C -2.1488 1.5785 2.0142
C -1.9890 -2.5356 -0.8409
C -0.7251 1.5957 -0.0706
H -2.2398 1.9608 3.0325
H 0.9679 0.1740 2.1778
O -4.3684 -0.4707 2.2931
H -2.9512 -2.2674 -1.2889
H 1.6104 1.0705 0.7928
H -3.7930 -1.3080 4.3123
C -0.9413 2.1854 1.3232
H 0.6156 -0.1233 -4.8103
C -1.9521 -0.4950 0.5942
C -2.0311 0.0534 2.0224
H -1.9284 -3.6252 -0.8539
H 2.2126 0.5298 -3.1146
H -1.1478 -0.2507 2.5865
H 1.9088 -0.7888 -1.9781
H -1.0011 -2.3051 -2.7052
SMILES: CC(C)(C)[C@H]1CCC[C@H]2[C@H](C(=O)O)CCC[C@@]21OCCCCO

57
C19H34O4
C 2.9178 0.4043 -0.9733
C -1.7682 -1.7968 1.5830
H 0.7018 -3.2852 -3.5770
C -1.9822 -1.5692 -2.1625
C -1.4668 -0.4748 2.2933
H -2.1597 0.1870 -0.9448
H -1.6729 -3.1075 -3.6078
H 1.8687 0.1087 1.6629
H 1.1957 0.3335 -2.2367
H -1.6658 1.0443 0.8055
H -1.0304 2.0683 2.9649
H -1.0037 0.3491 -2.2712
C -0.6266 -0.7853 3.5384
H 3.6131 0.1225 -1.7640
H -2.3913 -1.6437 0.7038
O -0.3354 -0.7488 -0.6335
C 0.2149 0.2108 0.2958
H 0.5927 1.4511 2.7872
H 0.3730 -1.1365 3.2899
H -3.2890 -0.6469 3.4505
H -1.0542 -1.5417 -4.1109
C 2.5042 -0.8246 -0.1730
C -0.8287 0.6229 1.3748
C 0.2645 -2.6261 -2.8283
H 0.9025 -1.7395 -2.7610
C 0.1020 2.9910 1.3903
C -1.3826 -0.3377 -1.5060
C -1.1403 -2.2213 -3.2582
H 3.2643 3.4221 -3.0566
O 0.2862 -3.3349 -1.6039
C 1.1652 2.5963 0.3821
C 0.6558 1.4605 -0.5028
H 0.4657 3.7928 2.0347
O 3.2307 2.6602 -2.4634
H -2.3169 -2.4431 2.2710
H -0.7772 3.3747 0.8647
H -1.1198 -1.5720 4.1112
H -0.2245 1.8501 -1.0208
C 1.6819 1.0581 -1.5791
C 1.9449 2.2541 -2.4591
C -2.8222 0.0669 2.7704
H -2.7298 1.0141 3.3000
H 3.3743 -1.2520 0.3271
H -2.9408 -1.2748 -2.5951
H -0.5295 0.0809 4.1913
H -3.4968 0.2139 1.9250
H 0.0774 -2.6788 -0.9285
C 1.4364 -0.5077 0.8728
C -0.2834 1.7822 2.2251
O 1.0946 2.8186 -3.1013
H 2.0721 2.3000 0.9133
H 3.4447 1.1172 -0.3373
H -0.8704 -2.3261 1.2737
H 1.1070 -1.4351 1.3392
H 2.1279 -1.5909 -0.8516
H -2.2023 -2.3039 -1.3871
H 1.4315 3.4485 -0.2473
SMILES: CC(C)(C)[C@H]1CCC[C@H]2[C@@H](C(=O)O)CCC[C@]21OCCCCO

57
C19H34O4
H -3.9217 -0.8628 -0.1337
C -2.8437 -1.0306 -0.1091
H 1.2244 1.5641 -2.9531
C 0.3680 -0.3184 -3.5180
H -2.6806 -2.1065 -0.1106
H 0.8926 -2.3965 2.6687
O 0.5053 0.3275 -0.6561
H 2.0916 0.1369 -1.2789
C -2.9515 -1.0045 2.3606
H 3.0190 -1.8348 1.5028
H -2.6693 -0.4882 3.2795
H -0.5722 -0.5118 2.4188
H 1.7104 0.0154 2.3811
H -2.7646 -0.9870 -3.8185
H 0.6004 -0.2118 -4.5784
O 4.9276 0.0279 -0.3218
H 1.1556 -3.5231 1.3448
H -1.1627 -2.7138 1.2998
H 3.6729 0.7837 1.6363
C 0.2458 1.0808 -2.9168
H -0.5181 2.3561 0.7426
C -2.2688 -0.3584 1.1441
C -2.7364 1.1003 1.1312
H -2.6910 -2.0565 2.4702
H -2.4220 1.6421 2.0210
C -0.2959 1.1506 -1.5013
H -3.8275 1.1094 1.1128
C -0.3704 -2.0448 0.9679
C -0.7217 -0.5968 1.3345
O -1.9964 -0.4146 -3.8155
C 3.7401 0.2164 -0.3596
C 1.4729 2.6306 1.5181
H 1.2010 -0.8597 -3.0678
H -4.0356 -0.9403 2.2582
H 2.1509 2.3044 -0.4939
H -0.3103 -2.1380 -0.1197
H -2.3959 1.6437 0.2527
C 0.1898 1.8040 1.3500
C 2.9517 0.7681 0.8192
C 2.0574 -1.5926 1.0448
H -1.0031 -1.4506 -2.3153
H -2.4334 -0.6244 -1.0303
H -0.4288 1.6775 -3.5320
H 1.2367 3.6898 1.4143
C 0.9505 -2.4775 1.5788
H 3.4145 2.8605 0.5867
H -0.2587 2.1902 -1.1710
H -0.7651 -2.0844 -3.9472
C 0.3794 0.3770 0.7882
C 2.5385 2.2158 0.5228
H -1.3336 0.8237 -1.4770
O 3.0401 -0.0026 -1.4833
H 2.1658 -1.7782 -0.0250
C -0.8739 -1.1672 -3.3635
H -0.2833 1.6949 2.3251
H 1.8711 2.5001 2.5273
C 1.7619 -0.1155 1.2944
SMILES: CC(C)(C)[C@H]1CCC[C@H]2[C@@H](C(=O)O)CCC[C@@]21OCCCCO

20
C5H9BO4S
H -2.4512 -0.9914 3.0226
H 1.5713 -1.3430 0.3014
H -0.7004 2.1698 1.5723
B 1.6644 0.2154 -2.5869
O 2.5299 -0.5904 -3.2481
O 1.8788 -1.2247 -0.6283
C 0.1225 0.2576 1.0304
H -3.6321 -1.3212 1.7398
S -2.5333 0.7155 1.3259
H 1.4321 1.4214 -4.0798
O 1.1286 1.3103 -3.1765
O 0.6165 -0.7426 1.5660
C -2.6240 -0.9720 1.9491
H -1.9067 -1.6182 1.4493
C -0.8365 1.1159 1.8095
H -0.0555 1.4785 -0.7886
C 0.4097 0.6116 -0.3456
H 2.8146 -1.3201 -2.6912
C 1.2692 -0.1221 -1.0970
H -0.6979 0.9495 2.8757
SMILES: CSCC(=O)/C=C(\O)B(O)O

32
C14H10F3N3O2
C -1.5087 0.4880 0.1022
C 0.6954 -1.0901 0.7861
H -4.7209 2.3555 -0.9094
C -2.6233 1.2926 -0.2357
H -2.5492 2.3672 -0.1207
C -3.7745 0.7151 -0.7016
C -2.7995 -1.4835 -0.5239
H -4.7842 -1.1083 -1.2202
C -1.5882 -0.9226 -0.0383
C -0.4473 -1.6932 0.3237
C -0.4863 -3.1926 0.2193
C 2.0744 0.9400 1.3343
C -3.8623 -0.6864 -0.8479
F -1.4524 -3.7234 0.9806
H -0.2531 2.1579 0.6741
N 4.1079 0.6172 -1.7065
H 1.5400 -1.6981 1.0807
H 2.5223 0.2997 2.1044
C 0.7730 0.3159 0.8976
N 4.0295 1.9116 0.1449
H 2.4494 -0.4757 -1.1739
C 3.0497 1.0298 0.1929
O 1.8562 2.2311 1.8487
C 4.6435 1.6169 -1.0342
H -2.8915 -2.5515 -0.6433
H 5.5000 2.1510 -1.4044
F 0.6632 -3.7548 0.6016
F -0.7168 -3.5987 -1.0385
O -4.8835 1.4197 -1.0484
C -0.3112 1.0837 0.5686
H 2.6648 2.7320 1.6864
N 3.0837 0.2540 -0.8994
SMILES: Oc1ccc2c(C(F)(F)F)cc([C@H](O)c3ncn[nH]3)cc2c1

36
C14H21N
H 2.1461 -2.5191 -0.3937
H -0.9532 3.2624 1.3384
H 0.0235 4.2335 -1.4488
C -1.4704 -2.0253 -1.5133
H -0.7007 -1.5494 3.5198
C -0.5455 1.5922 -1.6647
C -0.4767 -3.0213 -0.9009
C -0.0788 2.3320 -0.4046
H 3.1663 -1.6741 1.6873
H 1.2365 1.9732 1.2741
H 0.0744 -0.7316 -2.4428
H -1.9559 3.3782 -0.1114
H 1.7454 -1.1844 3.6552
C -0.6432 -2.2390 1.4923
H -1.7138 -2.3915 1.4426
H -1.2237 2.2467 -2.2187
H -1.8410 1.8446 0.7562
N -1.2712 0.3788 -1.3406
H 1.5430 3.3299 -1.4498
C 1.3019 -1.5571 2.7431
C -1.2821 2.7258 0.4471
C 0.1469 -2.5205 0.3758
C 0.8558 1.4369 0.4032
H 0.3140 -3.2357 -1.6226
C -0.0729 -1.7621 2.6658
C 2.0979 -1.8318 1.6389
H 1.0067 4.1554 0.0151
C 0.6673 3.5859 -0.8510
H 0.3426 0.5420 0.7539
H -0.9969 -3.9628 -0.7159
C -0.8246 -0.7100 -1.8095
H -2.3101 -1.8484 -0.8427
H 0.3249 1.3833 -2.3042
H -1.8647 -2.4498 -2.4403
H 1.7114 1.1209 -0.1982
C 1.5208 -2.3084 0.4649
SMILES: CC(C)(C)C/N=C/CCc1ccccc1